## Geometry (calculated, isolated molecules, Å, at the energy minimum)

### COC(=O)[C@]1(C)C[C@@H]([C@](S)(CNO)c2cccc(C=O)c2)CO1, C16H21NO5S

Rotational constants (GHz): 0.354, 0.149, 0.124

44
C16H21NO5S
H 3.0385 3.3016 -0.5133
C -0.6673 -2.2175 1.5964
H -4.6163 -3.0831 2.1187
C 0.0326 2.6608 -2.7564
H -0.6009 2.3648 -0.7497
C -1.0840 3.5905 -3.0293
H 0.3500 -1.3174 -1.3016
H -1.7641 3.7635 -2.1756
C 2.1060 0.9261 -2.1735
H 0.8119 -0.8768 2.3536
C -0.1238 -3.2793 2.5238
C 0.9699 2.3621 -3.7478
C 1.2418 0.6223 0.2366
H 2.9224 0.2545 -1.9530
O -0.1894 -2.4854 0.2769
H -1.3635 -1.2152 -0.8683
C -2.2000 -2.2334 1.5220
H 0.8666 2.8154 -4.7233
S 2.6985 -0.4699 0.4907
C 1.1801 1.2137 -1.1751
N 2.6687 2.4431 1.1402
C -0.0809 -0.1267 0.5160
H 2.8773 2.9043 2.0166
H -0.4412 -4.2671 2.2029
C -0.1732 -0.8019 1.8961
H -4.3939 -3.0550 0.3619
C -4.1047 -3.5533 1.2832
H -0.8452 -0.2743 2.5678
C 2.0028 1.4942 -3.4474
O -2.8884 -1.2432 1.4632
C -0.3489 -1.2803 -0.4683
H 0.5579 2.4364 1.2042
H -0.4791 -3.1096 3.5399
O -2.6852 -3.4755 1.4625
H 2.0897 -1.6088 0.1298
H -0.8832 0.6046 0.4243
C 0.1385 2.0940 -1.4937
H 1.3931 1.2900 2.2702
O -1.2723 4.1386 -4.0908
H 0.9633 -3.2273 2.5175
C 1.4009 1.7420 1.2777
H 2.7403 1.2466 -4.1979
O 2.4880 3.5429 0.2358
H -4.3335 -4.6113 1.2367

### COC(=O)[C@]1(C)C[C@@H]([C@@](S)(CNO)c2cccc(C=O)c2)CO1, C16H21NO5S

Rotational constants (GHz): 0.303, 0.157, 0.129

44
C16H21NO5S
C 1.9943 2.0091 1.1352
H 4.3533 0.3209 -3.4210
C -1.2048 -2.0508 1.2374
H -1.9368 -1.9545 3.2560
C 0.0694 -0.7013 -0.2965
H -5.1625 -2.4705 0.3385
H 0.7631 5.1843 1.1017
C 1.4398 0.0020 -0.3873
N 3.1718 0.6976 -1.9877
H -0.6040 -0.1730 -0.9702
H 2.0666 -1.0379 -2.1757
H -1.3179 3.9039 -1.7838
H -4.3071 -3.1643 -1.0483
H 2.3891 3.7420 2.3349
H 1.0425 -2.5820 -0.9456
H -1.6921 -3.5973 2.6451
H -0.2937 -2.5980 3.0807
O -2.9757 -1.1253 -0.1489
O -0.3584 -2.9148 0.4824
S 2.6285 -0.9626 0.6227
C -0.5370 -0.6872 1.1152
C 1.2797 1.4531 0.0779
H 1.1300 0.4314 -2.4819
H -0.6353 -2.3775 -1.4989
C -4.4838 -3.2571 0.0200
H 3.7127 -0.4608 0.0170
C 0.1922 3.6064 -0.2280
H 2.6946 1.3915 1.6777
C 0.0621 -2.1980 -0.6762
O -3.2461 -3.1670 0.7351
C 0.9191 4.1494 0.8329
H 0.2452 -0.6231 1.8723
C 1.8165 3.3436 1.5093
H -1.2318 0.1364 1.2569
C -2.5722 -2.0308 0.5408
H -0.2115 1.8945 -1.4264
O -1.0073 5.5967 -0.7401
H -4.8862 -4.2340 0.2598
C 1.9073 -0.0120 -1.8492
C -0.7836 4.4314 -0.9730
O 3.4806 0.7179 -3.3901
H 3.0081 1.6758 -1.7694
C 0.3729 2.2792 -0.5986
C -1.2917 -2.5876 2.6473

### NC(=O)[C@H]1N[C@](/C=C/c2ccnnc2)(NO)CCO1, C11H15N5O3

Rotational constants (GHz): 0.648, 0.182, 0.157

34
C11H15N5O3
H 0.7586 3.4621 -1.0314
C 0.0748 -5.3522 0.3950
H -0.6007 -6.1866 0.2662
C -1.2965 2.3408 0.0263
N 1.3516 1.7046 0.9891
C 0.5565 -3.0240 0.4147
H 3.1088 2.3632 0.7218
H 2.6424 -2.7290 0.9359
H -0.7892 3.0995 0.6401
H 0.4518 0.6089 -2.0833
O 2.7623 1.4746 0.8246
C 0.8875 1.3332 -1.3964
C 1.8529 -3.4451 0.7515
O -1.1237 2.6773 -1.3253
H -0.8912 -1.4257 0.1631
C 0.6102 0.8451 0.0290
H -3.2121 3.2389 -1.3764
H -1.3956 -3.8271 -0.0070
H 1.1578 1.3308 1.9155
H -1.0957 0.6968 1.1965
C 1.0241 -0.5928 0.1853
C -2.7708 2.3551 0.4006
H -4.5660 2.9708 -0.3090
C -0.3651 -4.0398 0.2432
H 2.0950 -0.7461 0.2314
H 0.3387 2.9774 -2.6868
N -0.8018 1.0041 0.2763
N 2.2213 -4.7117 0.8859
C 0.1710 -1.6197 0.2559
N -3.5780 2.9720 -0.4812
N 1.3244 -5.6854 0.6998
H 1.9629 1.3694 -1.5656
C 0.2665 2.6968 -1.6393
O -3.1326 1.8636 1.4541

### NC(=O)[C@H]1N[C@@](/C=C/c2ccnnc2)(NO)CCO1, C11H15N5O3

Rotational constants (GHz): 0.990, 0.167, 0.161

34
C11H15N5O3
C 0.0732 -1.5795 2.8363
C 0.6690 -2.3069 5.0198
H -2.5325 1.2283 -1.0325
H 0.4786 0.4724 -3.4354
C -0.2342 -0.9544 0.4544
H 0.8433 -1.5184 -2.0445
H 2.2290 0.2045 -3.2974
C -0.0750 -0.0532 -0.7416
H 1.2361 -2.2147 5.9358
H 1.5183 -0.5674 4.0708
N 0.2374 1.2950 -0.3100
O -2.4040 0.2993 -0.7823
H -1.4662 -2.8847 2.0424
N -1.2822 -0.0590 -1.5872
C 0.1994 -0.6802 1.6873
H 0.4392 2.8971 -3.8382
N -0.4812 3.0090 -3.4565
C 0.5263 2.2219 -1.3842
H 0.9124 3.1342 -0.9245
O -1.7934 2.8476 -1.6195
H -0.7162 -1.9029 0.2403
H 1.9640 -0.6304 -1.0046
C -0.8016 -2.6770 2.8700
H 0.7111 0.2587 1.8617
H -1.2213 3.4104 -4.0023
H -1.4846 -1.0151 -1.8637
C 0.8242 -1.3920 3.9818
O 1.5558 1.7634 -2.2223
N -0.1597 -3.3448 4.9773
C 1.0760 -0.5362 -1.6274
H -0.5413 1.6571 0.2309
N -0.9107 -3.5219 3.8862
C 1.3259 0.4548 -2.7463
C -0.7154 2.6849 -2.1745

### NC(=O)[C@H]1N[C@@](/C=C\c2ccnnc2)(NO)CCO1, C11H15N5O3

Rotational constants (GHz): 0.887, 0.188, 0.180

34
C11H15N5O3
C 1.6524 -0.1263 1.1899
C 3.1798 -1.5505 -1.8320
N 4.2846 -2.0036 -1.2167
C -0.4082 0.7897 -1.0758
N 0.8796 -1.3082 -1.2008
H -1.6907 -1.3204 -1.6198
H -1.1256 2.7074 -1.2595
H 4.3603 -1.9300 -0.2191
H 0.7327 -1.2844 -2.2065
H 2.2915 0.2792 -1.2166
H 1.9613 -0.2480 2.2243
C 0.2164 -0.5728 0.9966
O 2.5396 -0.9224 0.4073
O -1.2197 -2.7123 -0.3169
H -2.7652 -0.0929 0.7289
H 0.1652 0.9791 -1.9775
N -1.4321 -1.3421 -0.6345
N -3.0272 3.4898 2.0918
H -1.7375 4.0669 0.6288
C -2.2538 3.2128 1.0501
H 0.0948 -1.5846 1.3790
C -2.8074 0.9225 1.0967
H -0.4462 0.0859 1.5536
H -4.2047 0.5289 2.6909
C -0.1828 -0.5885 -0.4830
H 4.9440 -2.5439 -1.7455
C -2.0754 1.9344 0.4997
H -0.3366 -2.9056 -0.6748
N -3.7150 2.5048 2.6726
O 2.9308 -1.6794 -3.0165
C -1.1838 1.8039 -0.6614
H 1.7780 0.9253 0.9079
C 2.2085 -0.7876 -0.9430
C -3.6077 1.2729 2.1819

### NC(=O)[C@H]1CC[C@@H]1Br, C5H8BrNO

Rotational constants (GHz): 2.260, 0.898, 0.671

16
C5H8BrNO
C -0.6539 -0.9132 0.0100
H -0.4940 1.1365 1.6529
H 0.5034 0.0028 -2.5289
H 1.4407 -0.3861 -0.1567
C 0.4879 0.1173 0.0081
H -1.6059 -0.4648 -0.2606
H -1.3875 -1.2008 2.1103
H 0.2485 1.6668 -2.9266
C -0.4835 -1.0707 1.5229
C 0.3354 1.2891 -0.9286
O 0.1043 2.4179 -0.5425
H 0.2256 -1.8629 1.7528
H 1.0665 0.4531 2.1555
N 0.4668 0.9648 -2.2430
Br -0.4602 -2.4673 -1.1339
C 0.2060 0.3176 1.5082